# Heats of reaction, computed (isolated molecules, 298.15 K, ±4 kJ/mol)

| reaction | type | ΔH (kJ/mol) |
| --- | --- | --- |
| COc1oc(C(C)(C)C)c(C#N)c1Cl + Cl (hydrogen chloride) → COc1cc(C#N)c(C(C)(C)C)o1 + ClCl (chlorine) | reverse of the chlorination of the aromatic ring | 93 |
| CC(C)(C)c1oc(OCCl)cc1C#N + Cl (hydrogen chloride) → COc1cc(C#N)c(C(C)(C)C)o1 + ClCl (chlorine) | reverse of the chlorination of a saturated carbon | 118 |
| COc1cc(C#N)c(C(C)(C)CCl)o1 + Cl (hydrogen chloride) → COc1cc(C#N)c(C(C)(C)C)o1 + ClCl (chlorine) | reverse of the chlorination of a saturated carbon | 117 |
| COc1oc(C(C)(C)C)c(C#N)c1[N+](=O)[O-] + O (water) → COc1cc(C#N)c(C(C)(C)C)o1 + O[N+](=O)[O-] (nitric acid) | reverse of the nitration of the aromatic ring with nitric acid | 89 |
| CNC(=O)c1cc(OC)c(C(C)=O)o1 + O (water) → COc1cc(C(=O)O)oc1C(C)=O + CN (methylamine) | reverse of the condensation of the acid with methylamine | 47 |
| COc1cc(C(=O)O)oc1C(C)(O)C#N → COc1cc(C(=O)O)oc1C(C)=O + C#N (hydrogen cyanide) | reverse of the addition of hydrogen cyanide to the carbonyl group | 29 |
| COc1cc(C(=O)O)oc1C(C)O → COc1cc(C(=O)O)oc1C(C)=O + [H][H] (hydrogen) | reverse of the hydrogenation of the C=O bond | 51 |
| COc1cc(C(=O)O)oc1C(=O)CCl + Cl (hydrogen chloride) → COc1cc(C(=O)O)oc1C(C)=O + ClCl (chlorine) | reverse of the chlorination of a saturated carbon | 101 |
| CC(C)c1cc(OCCl)oc1C(C)(C)C + Cl (hydrogen chloride) → COc1cc(C(C)C)c(C(C)(C)C)o1 + ClCl (chlorine) | reverse of the chlorination of a saturated carbon | 123 |
| COc1cc(C(C)C)c(C(C)(C)CCl)o1 + Cl (hydrogen chloride) → COc1cc(C(C)C)c(C(C)(C)C)o1 + ClCl (chlorine) | reverse of the chlorination of a saturated carbon | 123 |
| COc1oc(C(C)(C)C)c(C(C)C)c1Cl + Cl (hydrogen chloride) → COc1cc(C(C)C)c(C(C)(C)C)o1 + ClCl (chlorine) | reverse of the chlorination of the aromatic ring | 104 |
| COc1oc(C(C)(C)C)c(C(C)C)c1[N+](=O)[O-] + O (water) → COc1cc(C(C)C)c(C(C)(C)C)o1 + O[N+](=O)[O-] (nitric acid) | reverse of the nitration of the aromatic ring with nitric acid | 102 |
| COc1c(S(C)(=O)=O)oc(C(F)(F)F)c1Cl + Cl (hydrogen chloride) → COc1cc(C(F)(F)F)oc1S(C)(=O)=O + ClCl (chlorine) | reverse of the chlorination of the aromatic ring | 96 |
| CS(=O)(=O)c1oc(C(F)(F)F)cc1OCCl + Cl (hydrogen chloride) → COc1cc(C(F)(F)F)oc1S(C)(=O)=O + ClCl (chlorine) | reverse of the chlorination of a saturated carbon | 128 |
| COc1c(S(C)(=O)=O)oc(C(F)(F)F)c1[N+](=O)[O-] + O (water) → COc1cc(C(F)(F)F)oc1S(C)(=O)=O + O[N+](=O)[O-] (nitric acid) | reverse of the nitration of the aromatic ring with nitric acid | 73 |
| COc1cc(C(F)(F)F)oc1S(=O)(=O)CCl + Cl (hydrogen chloride) → COc1cc(C(F)(F)F)oc1S(C)(=O)=O + ClCl (chlorine) | reverse of the chlorination of a saturated carbon | 97 |
| COc1oc(O)c(C=O)c1Cl + Cl (hydrogen chloride) → COc1cc(C=O)c(O)o1 + ClCl (chlorine) | reverse of the chlorination of the aromatic ring | 96 |
| COc1cc(CO)c(O)o1 → COc1cc(C=O)c(O)o1 + [H][H] (hydrogen) | reverse of the hydrogenation of the C=O bond | 30 |
| COc1cc(C(=O)O)c(O)o1 + O (water) → COc1cc(C=O)c(O)o1 + OO (hydrogen peroxide) | reverse of the oxidation of the C(=O)-H group with hydrogen peroxide | 365 |
| CN=Cc1cc(OC)oc1O + O (water) → COc1cc(C=O)c(O)o1 + CN (methylamine) | reverse of the imine formation with methylamine | 21 |
| COc1cc(CN)c(Cc2ccccc2Cl)o1 + Cl (hydrogen chloride) → COc1cc(CN)c(Cc2ccccc2)o1 + ClCl (chlorine) | reverse of the chlorination of the aromatic ring | 126 |
| COc1cc(CN)c(C(Cl)c2ccccc2)o1 + Cl (hydrogen chloride) → COc1cc(CN)c(Cc2ccccc2)o1 + ClCl (chlorine) | reverse of the chlorination of a saturated carbon | 116 |
| COc1cc(CN)c(Cc2cccc([N+](=O)[O-])c2)o1 + O (water) → COc1cc(CN)c(Cc2ccccc2)o1 + O[N+](=O)[O-] (nitric acid) | reverse of the nitration of the aromatic ring with nitric acid | 128 |
| COc1cc(CN)c(C)o1 + Cc1ccccc1 (toluene) → COc1cc(CN)c(Cc2ccccc2)o1 + C (methane) | reverse of the exchange of groups with methane | -11 |
| COc1cc(N(C)CCl)oc1-c1ccccc1 + Cl (hydrogen chloride) → COc1cc(N(C)C)oc1-c1ccccc1 + ClCl (chlorine) | reverse of the chlorination of a saturated carbon | 136 |
| CN(C)c1cc(OCCl)c(-c2ccccc2)o1 + Cl (hydrogen chloride) → COc1cc(N(C)C)oc1-c1ccccc1 + ClCl (chlorine) | reverse of the chlorination of a saturated carbon | 128 |
| COc1c(-c2ccccc2)oc(N(C)C)c1Cl + Cl (hydrogen chloride) → COc1cc(N(C)C)oc1-c1ccccc1 + ClCl (chlorine) | reverse of the chlorination of the aromatic ring | 99 |
| COc1cc(N(C)C)oc1-c1ccccc1[N+](=O)[O-] + O (water) → COc1cc(N(C)C)oc1-c1ccccc1 + O[N+](=O)[O-] (nitric acid) | reverse of the nitration of the aromatic ring with nitric acid | 113 |
| COc1oc(C(N)=O)c(S)c1[N+](=O)[O-] + O (water) → COc1cc(S)c(C(N)=O)o1 + O[N+](=O)[O-] (nitric acid) | reverse of the nitration of the aromatic ring with nitric acid | 89 |
| NC(=O)c1oc(OCCl)cc1S + Cl (hydrogen chloride) → COc1cc(S)c(C(N)=O)o1 + ClCl (chlorine) | reverse of the chlorination of a saturated carbon | 118 |
| COc1cc(S)c(C(=O)O)o1 + N (ammonia) → COc1cc(S)c(C(N)=O)o1 + O (water) | reverse of the hydrolysis of the C(=O)-N bond | -15 |